## Computed enthalpies of isomers (gas phase, 298.15 K, ±1.1 kJ/mol)

### C11H14N2O3

{"isomer": "CCOc1cccc(/C(=N\\O)NC(C)=O)c1", "delta_h_relative_to_the_lowest_isomer_listed_kj_per_mol": 15}
{"isomer": "CCOc1cccc(/C(=N/O)NC(C)=O)c1", "delta_h_relative_to_the_lowest_isomer_listed_kj_per_mol": 0}

### C12H17N3O

{"isomer": "c1ccc(OC[C@H]2NC[C@@H]3NCC[C@@H]23)nc1", "delta_h_relative_to_the_lowest_isomer_listed_kj_per_mol": 54}
{"isomer": "c1ccc(OC[C@H]2NC[C@H]3NCC[C@@H]32)nc1", "delta_h_relative_to_the_lowest_isomer_listed_kj_per_mol": 52}
{"isomer": "c1ccc(OC[C@H]2NC[C@H]3NCC[C@H]32)nc1", "delta_h_relative_to_the_lowest_isomer_listed_kj_per_mol": 6}
{"isomer": "c1ccc(OC[C@H]2NC[C@@H]3NCC[C@H]23)nc1", "delta_h_relative_to_the_lowest_isomer_listed_kj_per_mol": 0}

### C13H12N2O3

{"isomer": "O=C(O)c1ccc(/C=C\\n2cc(CO)cn2)cc1", "delta_h_relative_to_the_lowest_isomer_listed_kj_per_mol": 14}
{"isomer": "O=C(O)c1ccc(/C=C/n2cc(CO)cn2)cc1", "delta_h_relative_to_the_lowest_isomer_listed_kj_per_mol": 0}